Reaction enthalpies from bond strengths, computed (gas phase, 298.15 K, bond dissociation enthalpies in kJ/mol, ±2 kJ/mol)

COc1cnc(O)nc1 + Br (hydrogen bromide) → COc1cnc(Br)nc1 + O (water); broken C-O in COc1cnc(O)nc1 489.9, Br-H in Br (hydrogen bromide) 364.7; formed C-Br in COc1cnc(Br)nc1 328.0, O-H in O (water) 496.4; ΔH 854.6 - 824.4 = 30.2 kJ/mol

COc1cnc(OC(C)=O)nc1 + ClCl (chlorine) → COc1cnc(OC(C)=O)nc1Cl + Cl (hydrogen chloride); broken C-H in COc1cnc(OC(C)=O)nc1 444.5, Cl-Cl in ClCl (chlorine) 242.0; formed C-Cl in COc1cnc(OC(C)=O)nc1Cl 377.4, H-Cl in Cl (hydrogen chloride) 431.1; ΔH 686.5 - 808.5 = -122.0 kJ/mol

COc1cnc(OC)nc1 + [H][H] (hydrogen) → COc1cncnc1 + CO (methanol); broken C-O in COc1cnc(OC)nc1 446.5, H-H in [H][H] (hydrogen) 435.4; formed C-H in COc1cncnc1 460.4, O-H in CO (methanol) 438.1; ΔH 881.9 - 898.5 = -16.6 kJ/mol